## Computed vibrations of OB(O)[C@@H]1CCCc2csnc21, C7H10BNO2S (gas phase, harmonic)

Vibrational wavenumbers, cm⁻¹: 58, 71, 133, 172, 204, 292, 308, 337, 366, 415, 450, 497, 503, 546, 593, 618, 658, 722, 774, 798, 799, 833, 859, 873, 881, 910, 965, 997, 1037, 1066, 1105, 1139, 1147, 1167, 1187, 1210, 1239, 1273, 1325, 1350, 1370, 1381, 1389, 1404, 1440, 1453, 1488, 1495, 1502, 1569, 2974, 3024, 3029, 3034, 3083, 3090, 3105, 3237, 3639, 3849
Zero-point energy: 109.3 kcal/mol
Entropy at 298.15 K (vibrations below 60 cm^-1 counted as 60): 423.5 J/(mol K)
Rotational constants (GHz): 1.160, 0.728, 0.462